**Conformers of C[Si](C)(C)c1cnc(Br)cc1[Si](C)(C)C, computed (gas phase, atoms numbered as in the SMILES, hydrogens last, from a machine-learned potential, ±0.004 eV)**

conformer: shape | relative energy (eV)
1: C1-Si2-C5-C6 100°; C10-C11-Si12-C13 99° | 0.000
2: C1-Si2-C5-C6 -139°; C10-C11-Si12-C13 -12° | 0.040